Calculated effects of one substituent (gas phase, 298.15 K, ±0.02 eV)

**Bond dissociation enthalpy**

| substituent | molecule | product | bond dissociation enthalpy (eV) |
| --- | --- | --- | --- |
| hydroxymethyl | CC(CC=O)CCO | CC([CH]C=O)CCO + [H] | 3.871 |
| ethyl | CCCC(C)CC=O | CCCC(C)[CH]C=O + [H] | 3.907 |
| dimethylamino | CC(CC=O)CN(C)C | CC([CH]C=O)CN(C)C + [H] | 3.929 |
| methyl | CCC(C)CC=O | CCC(C)[CH]C=O + [H] | 3.932 |
| hydroxy | CC(CO)CC=O | CC([CH]C=O)CO + [H] | 3.934 |
| methoxy | COCC(C)CC=O | COCC(C)[CH]C=O + [H] | 3.954 |
| mercapto | CC(CS)CC=O | CC([CH]C=O)CS + [H] | 3.970 |
| cyano | CC(CC#N)CC=O | CC([CH]C=O)CC#N + [H] | 4.001 |

| substituent | molecule | product | bond dissociation enthalpy (eV) |
| --- | --- | --- | --- |
| amino | NCCCC(F)F | NCC[CH]C(F)F + [H] | 4.367 |
| chloromethyl | FC(F)CCCCCl | FC(F)[CH]CCCCl + [H] | 4.370 |
| 2-thienyl | FC(F)CCCc1cccs1 | FC(F)[CH]CCc1cccs1 + [H] | 4.389 |
| 2-hydroxyethyl | OCCCCCC(F)F | OCCCC[CH]C(F)F + [H] | 4.391 |
| H | CCCC(F)F | CC[CH]C(F)F + [H] | 4.392 |
| chloro | FC(F)CCCCl | FC(F)[CH]CCCl + [H] | 4.403 |
| difluoromethyl | FC(F)CCCC(F)F | FC(F)[CH]CCC(F)F + [H] | 4.410 |

**Deprotonation enthalpy**

| substituent | molecule | product | deprotonation enthalpy (eV) |
| --- | --- | --- | --- |
| carbamoyl | NC(=O)C1CCCCN1 | NC(=O)C1CCCC[N-]1 | 16.272 |
| cyano | N#CC1CCCCN1 | N#CC1CCCC[N-]1 | 16.305 |
| aminomethyl | NCC1CCCCN1 | NCC1CCCC[N-]1 | 16.606 |
| ethynyl | C#CC1CCCCN1 | C#CC1CCCC[N-]1 | 16.704 |
| amino | NC1CCCCN1 | NC1CCCC[N-]1 | 16.733 |
| vinyl | C=CC1CCCCN1 | C=CC1CCCC[N-]1 | 16.781 |
| cyclopropyl | C1CCC(C2CC2)NC1 | C1CCC(C2CC2)[N-]C1 | 16.800 |
| H | C1CCNCC1 | C1CC[N-]CC1 | 16.979 |